Geometry and vibrations of CC(=O)[C@H](c1cccc(Br)c1)S(=O)(=O)CC(=O)O, C11H11BrO5S, calculated (gas phase, Å, at the energy minimum)

29
CC(=O)[C@H](c1cccc(Br)c1)S(=O)(=O)CC(=O)O
O -1.0876 -0.8472 2.0202
H -0.4609 -0.5997 -1.0857
H -2.8885 0.4150 1.3061
C 1.9706 0.2458 -1.2301
Br 4.3308 0.6086 -2.7588
C 3.3093 0.6064 -1.1721
H -0.2768 -3.2040 1.5363
C -2.8993 0.8409 0.3057
O -2.8783 -1.2194 -0.9168
H 1.2109 0.6173 2.0562
C 1.2182 0.2379 -0.0573
H 3.6023 1.2465 2.1263
C 3.9103 0.9646 0.0265
C 1.8060 0.6012 1.1541
H -4.8021 -0.4609 -1.8914
O -0.8076 2.1778 1.0229
O -4.5408 0.2390 -1.2781
H 4.9534 1.2421 0.0480
C -0.5687 -1.1705 0.9768
C -0.2367 -0.1586 -0.1165
H 0.8385 -2.6204 0.2678
H -3.4699 1.7663 0.2835
O -1.2280 1.8637 -1.4064
S -1.2276 1.3550 -0.0663
H -0.8484 -2.9448 -0.1305
H 1.5170 -0.0175 -2.1750
C -3.4125 -0.1634 -0.6862
C 3.1466 0.9612 1.1891
C -0.1804 -2.5829 0.6516

Harmonic vibrations (cm^-1): 23, 26, 51, 63, 80, 83, 106, 132, 144, 151, 170, 188, 220, 239, 276, 299, 314, 329, 370, 392, 437, 476, 498, 508, 556, 576, 597, 636, 653, 687, 702, 721, 772, 806, 836, 859, 899, 910, 919, 929, 946, 985, 1001, 1015, 1048, 1099, 1122, 1126, 1174, 1186, 1192, 1206, 1218, 1244, 1271, 1301, 1320, 1339, 1392, 1395, 1401, 1455, 1462, 1475, 1484, 1510, 1619, 1639, 1776, 1801, 3048, 3096, 3112, 3124, 3168, 3168, 3194, 3201, 3208, 3217, 3758
Zero-point energy: 131.7 kcal/mol
Entropy at 298.15 K (vibrations below 60 cm^-1 counted as 60): 583.8 J/(mol K)
Rotational constants (GHz): 0.564, 0.152, 0.144